Proton affinities (calculated, isolated molecules, 298.15 K, ±0.6 kcal/mol):

NC(=O)c1cc2ccc(Br)cc2o1:

ion formed,atom,proton affinity (kcal/mol)
NC(=[OH+])c1cc2ccc(Br)cc2o1,O,210.0

NC(=O)N1CCC([N+](=O)[O-])CC1=O:

ion formed,atom,proton affinity (kcal/mol)
NC(=[OH+])N1CCC([N+](=O)[O-])CC1=O,O,210.7
NC(=O)N1CCC([N+](=O)[O-])CC1=[OH+],O,209.7